Calculated positions (Å), displacements from the relaxed shape (Å), forces (eV/Å, ±0.009) and work on the way back, half of force times distance (eV), distorted molecules. Atoms in the order of the SMILES, hydrogens last

# CN(C)/C=C\C(=O)OCc1ccc(Cl)cc1

C1: at (0.450, 2.567, 0.044); moved by (0.024, 0.037, 0.041); force (-0.815, -1.949, -2.276); work (0.092)
N2: at (0.224, 2.876, 1.376); moved by (0.025, -0.026, -0.008); force (-0.341, 2.550, 1.991); work (0.045)
C3: at (0.180, 4.322, 1.710); moved by (-0.022, 0.007, 0.025); force (1.630, -0.371, -1.368); work (0.036)
C4: at (-0.007, 2.012, 2.374); moved by (0.021, 0.004, 0.009); force (-0.648, -2.456, -0.791); work (0.015)
C5: at (-0.366, 0.668, 2.303); moved by (-0.011, -0.019, 0.001); force (-0.012, 1.942, -0.654); work (0.019)
C6: at (-0.985, 0.020, 1.146); moved by (-0.052, 0.038, -0.028); force (3.758, -3.196, 5.635); work (0.237)
O7: at (-1.427, 0.444, 0.183); moved by (0.027, -0.020, -0.006); force (-2.782, 2.431, -5.017); work (0.047)
O8: at (-0.868, -1.361, 1.399); moved by (0.030, 0.000, 0.013); force (-0.737, 0.268, -0.970); work (0.017)
C9: at (-1.459, -2.161, 0.350); moved by (0.020, -0.008, 0.010); force (-0.039, 0.595, -0.516); work (0.005)
C10: at (-0.525, -2.394, -0.825); moved by (-0.010, -0.032, -0.033); force (-0.417, 0.445, 1.500); work (0.030)
C11: at (-0.664, -1.669, -1.993); moved by (-0.015, -0.010, -0.006); force (-0.070, 0.415, -0.383); work (0.000)
C12: at (0.268, -1.842, -3.013); moved by (0.015, 0.006, 0.015); force (-0.027, 0.158, -1.221); work (0.009)
C13: at (1.303, -2.768, -2.859); moved by (0.001, -0.027, 0.000); force (-0.558, 0.486, 0.983); work (0.007)
Cl14: at (2.430, -2.990, -4.135); moved by (-0.004, -0.010, 0.013); force (0.193, -0.128, -0.167); work (0.001)
C15: at (1.463, -3.451, -1.633); moved by (0.003, -0.001, 0.042); force (0.682, -0.007, -2.002); work (0.041)
C16: at (0.549, -3.251, -0.633); moved by (0.003, 0.004, 0.015); force (0.279, -0.576, 0.166); work (-0.001)
H17: at (0.852, 1.548, -0.001); moved by (-0.028, 0.005, 0.030); force (0.132, 0.206, -0.099); work (0.003)
H18: at (1.138, 3.237, -0.442); moved by (0.025, -0.019, -0.012); force (0.357, 0.436, 0.154); work (0.001)
H19: at (-0.470, 2.509, -0.590); moved by (0.023, 0.013, -0.011); force (0.515, 0.229, 0.539); work (-0.004)
H20: at (1.095, 4.819, 1.250); moved by (0.018, 0.027, 0.006); force (-1.065, -0.560, 0.531); work (0.016)
H21: at (-0.695, 4.807, 1.282); moved by (-0.002, 0.000, -0.016); force (-0.141, -0.073, 0.203); work (0.001)
H22: at (0.246, 4.439, 2.775); moved by (0.017, -0.018, 0.012); force (-0.233, 0.126, 0.399); work (0.001)
H23: at (0.146, 2.388, 3.350); moved by (0.017, -0.034, -0.005); force (0.255, 0.571, 0.820); work (0.010)
H24: at (-0.272, 0.078, 3.185); moved by (0.010, -0.048, -0.035); force (-0.025, -0.178, 0.395); work (0.003)
H25: at (-2.375, -1.686, -0.024); moved by (0.017, -0.008, -0.013); force (0.193, -0.064, 0.260); work (0.000)
H26: at (-1.707, -3.085, 0.824); moved by (0.012, 0.014, 0.003); force (-0.143, -0.624, 0.291); work (0.005)
H27: at (-1.470, -0.925, -2.102); moved by (-0.013, 0.025, -0.008); force (0.489, -0.563, 0.114); work (0.011)
H28: at (0.165, -1.284, -3.975); moved by (0.013, 0.024, -0.018); force (0.171, -0.550, 0.980); work (0.014)
H29: at (2.290, -4.157, -1.602); moved by (0.007, -0.017, -0.035); force (-0.206, 0.135, 0.429); work (0.009)
H30: at (0.713, -3.822, 0.276); moved by (0.051, -0.019, -0.003); force (-0.393, 0.300, 0.075); work (0.013)

Sum of the work: 0.683 eV. Energy above the relaxed shape: 0.672 eV

# C[S@](=O)C[C@@H](Cl)CO

C1: at (0.672, 2.547, -0.768); moved by (0.129, 0.018, 0.038); force (-7.824, -4.754, -5.474); work (0.651)
S2: at (1.017, 0.703, -0.988); moved by (0.191, -0.059, -0.107); force (-4.286, 0.211, 1.531); work (0.497)
O3: at (-0.054, 0.203, -1.952); moved by (0.017, -0.060, 0.013); force (1.518, 0.547, -0.486); work (0.007)
C4: at (-0.088, 0.251, 0.638); moved by (-0.094, -0.139, -0.052); force (7.913, 4.404, 2.221); work (0.736)
C5: at (0.211, -1.081, 1.071); moved by (0.108, -0.010, -0.030); force (-16.315, 1.643, -1.613); work (0.865)
Cl6: at (-0.573, -1.179, 2.833); moved by (0.058, 0.006, 0.096); force (0.505, -0.011, -0.990); work (0.033)
C7: at (-0.741, -2.072, 0.179); moved by (-0.128, -0.007, -0.011); force (10.574, -2.919, 1.629); work (0.675)
O8: at (0.117, -2.418, -0.997); moved by (0.005, -0.124, -0.006); force (-1.611, 0.799, 1.365); work (0.058)
H9: at (-0.631, 2.701, -0.695); moved by (-0.104, -0.009, 0.024); force (3.739, -0.863, -0.055); work (0.191)
H10: at (1.023, 2.938, 0.004); moved by (-0.066, -0.013, -0.030); force (3.602, 3.307, 6.443); work (0.237)
H11: at (0.843, 2.957, -1.703); moved by (-0.075, 0.016, 0.037); force (0.958, 1.063, -1.549); work (0.056)
H12: at (0.575, 1.080, 1.460); moved by (0.093, 0.063, 0.017); force (-2.293, -2.223, -2.104); work (0.195)
H13: at (-1.055, 0.562, 0.516); moved by (-0.017, -0.126, -0.057); force (-2.219, 0.681, -0.706); work (0.004)
H14: at (1.029, -1.360, 1.222); moved by (-0.113, 0.014, 0.013); force (12.492, -4.179, 1.753); work (0.724)
H15: at (-1.574, -1.697, -0.071); moved by (0.054, 0.011, -0.062); force (-6.198, 2.820, -1.630); work (0.101)
H16: at (-0.720, -2.997, 0.691); moved by (-0.036, 0.016, -0.026); force (-0.889, -0.737, 0.658); work (-0.002)
H17: at (-0.012, -1.617, -1.509); moved by (0.020, -0.074, 0.077); force (0.334, 0.209, -0.989); work (0.042)

Sum of the work: 5.071 eV. Energy above the relaxed shape: 5.067 eV

# O=C(CB(O)O)C[C@H](O)Cc1ccccc1

O1: at (-0.147, 1.673, 2.364); moved by (0.016, -0.042, -0.072); force (-1.150, 3.947, 1.937); work (0.162)
C2: at (0.002, 0.532, 2.129); moved by (-0.112, -0.029, -0.005); force (3.003, -3.065, -2.879); work (0.117)
C3: at (1.152, -0.246, 2.884); moved by (0.027, -0.027, -0.039); force (-2.310, -1.538, 0.505); work (0.020)
B4: at (2.363, 0.703, 3.180); moved by (-0.046, 0.082, -0.156); force (3.062, -3.621, 2.943); work (0.448)
O5: at (3.595, -0.095, 3.600); moved by (0.034, -0.031, 0.038); force (-5.849, -0.414, -2.674); work (0.144)
O6: at (2.282, 1.981, 3.497); moved by (-0.091, 0.015, 0.008); force (2.446, 0.033, 0.091); work (0.111)
C7: at (-0.566, 0.035, 0.802); moved by (-0.016, 0.156, -0.167); force (-1.756, -4.969, 7.818); work (1.026)
C8: at (-1.582, 0.767, 0.180); moved by (-0.053, -0.002, -0.042); force (-0.293, 5.754, 0.591); work (0.010)
O9: at (-2.627, 1.212, 1.177); moved by (-0.046, 0.021, 0.104); force (0.242, -2.190, -3.614); work (0.216)
C10: at (-2.201, 0.072, -0.872); moved by (-0.021, 0.026, 0.078); force (-1.053, -3.356, -3.701); work (0.177)
C11: at (-1.223, -0.378, -1.994); moved by (-0.039, 0.017, -0.009); force (1.259, -0.505, -1.901); work (0.020)
C12: at (-0.850, -1.765, -2.211); moved by (-0.025, -0.028, -0.097); force (-4.972, 4.091, 5.695); work (0.271)
C13: at (0.087, -2.022, -3.042); moved by (-0.042, 0.113, 0.004); force (5.541, -7.996, -3.038); work (0.574)
C14: at (0.828, -1.227, -3.812); moved by (0.088, -0.035, 0.052); force (-0.142, 5.839, -2.135); work (0.164)
C15: at (0.473, 0.220, -3.767); moved by (0.085, 0.071, -0.020); force (-5.677, -10.496, 8.108); work (0.695)
C16: at (-0.604, 0.572, -2.935); moved by (-0.037, 0.031, -0.119); force (0.606, -3.654, 1.995); work (0.187)
H17: at (1.505, -1.224, 2.449); moved by (0.118, -0.071, 0.020); force (-0.629, 1.095, -0.053); work (0.077)
H18: at (0.645, -0.622, 3.892); moved by (0.013, -0.131, 0.027); force (1.250, 1.071, -1.674); work (0.085)
H19: at (4.241, 0.481, 3.829); moved by (-0.029, -0.042, -0.010); force (3.078, 2.660, 1.177); work (0.106)
H20: at (1.442, 2.258, 3.239); moved by (-0.047, -0.042, -0.041); force (-2.523, 1.247, -0.559); work (-0.045)
H21: at (-1.098, -1.056, 1.363); moved by (-0.038, -0.044, 0.015); force (0.794, 2.534, -1.591); work (0.083)
H22: at (0.132, -0.501, 0.333); moved by (-0.106, -0.020, 0.032); force (2.880, -1.371, -2.607); work (0.181)
H23: at (-1.002, 1.739, -0.243); moved by (-0.017, 0.098, -0.085); force (-1.570, -1.575, 0.751); work (0.096)
H24: at (-2.015, 1.640, 1.695); moved by (0.156, -0.102, -0.053); force (1.378, 2.113, 2.732); work (0.073)
H25: at (-2.935, 0.658, -1.376); moved by (-0.025, -0.070, 0.011); force (-0.804, 0.538, -0.036); work (0.009)
H26: at (-2.696, -0.859, -0.475); moved by (0.036, -0.046, 0.087); force (0.321, 0.873, -0.323); work (0.028)
H27: at (-1.254, -2.454, -1.459); moved by (0.048, 0.021, 0.023); force (0.151, -0.138, -0.745); work (0.006)
H28: at (0.513, -3.188, -3.104); moved by (0.122, -0.008, 0.030); force (-1.520, 2.775, 0.221); work (0.101)
H29: at (1.499, -1.490, -4.637); moved by (0.019, 0.008, -0.049); force (-0.070, -0.457, 0.884); work (0.024)
H30: at (0.826, 0.770, -4.369); moved by (-0.028, -0.118, 0.015); force (4.989, 7.785, -7.844); work (0.588)
H31: at (-0.851, 1.533, -2.725); moved by (-0.010, -0.052, 0.010); force (-0.686, 2.990, -0.079); work (0.075)

Sum of the work: 5.829 eV. Energy above the relaxed shape: 6.021 eV

# CC(C)(C)C(=O)/C=C/[C@H](O)C(N)=O

C1: at (0.818, 0.436, 2.499); moved by (0.014, 0.016, 0.040); force (0.579, -2.382, -2.029); work (0.056)
C2: at (1.701, -0.296, 1.369); moved by (0.033, -0.030, -0.026); force (-1.574, 0.359, 1.029); work (0.045)
C3: at (2.496, -1.451, 2.007); moved by (0.055, -0.035, -0.015); force (-2.252, 1.306, 2.007); work (0.100)
C4: at (2.629, 0.681, 0.768); moved by (-0.016, -0.066, -0.020); force (0.934, 3.378, 0.385); work (0.123)
C5: at (0.778, -0.811, 0.231); moved by (0.014, -0.013, -0.058); force (1.256, 5.330, 3.437); work (0.126)
O6: at (0.787, -1.932, 0.020); moved by (0.064, 0.047, 0.015); force (-0.373, -7.386, -2.157); work (0.202)
C7: at (-0.069, 0.137, -0.449); moved by (0.010, -0.057, -0.007); force (0.240, 4.808, 1.581); work (0.141)
C8: at (-0.869, -0.153, -1.416); moved by (-0.005, 0.053, 0.026); force (-1.006, -3.856, -2.799); work (0.136)
C9: at (-1.723, 0.723, -2.262); moved by (0.023, 0.005, -0.032); force (-0.926, 1.693, 3.214); work (0.058)
O10: at (-1.523, 2.080, -1.834); moved by (0.040, 0.024, 0.046); force (-1.605, -0.163, -0.350); work (0.042)
C11: at (-3.219, 0.400, -2.098); moved by (0.006, 0.041, -0.076); force (-0.672, -2.396, 0.579); work (0.073)
N12: at (-3.644, -0.881, -2.392); moved by (-0.036, -0.003, 0.007); force (1.996, -1.954, -1.088); work (0.037)
O13: at (-4.000, 1.176, -1.617); moved by (-0.014, -0.011, -0.059); force (-0.314, 1.504, 0.170); work (0.011)
H14: at (0.116, -0.271, 2.910); moved by (0.023, 0.011, 0.015); force (-0.387, -0.207, 0.049); work (0.005)
H15: at (1.451, 0.721, 3.275); moved by (0.004, -0.072, 0.017); force (1.165, 0.710, 1.241); work (0.013)
H16: at (0.312, 1.259, 2.085); moved by (0.064, -0.006, 0.029); force (-0.626, 1.077, -0.371); work (0.029)
H17: at (3.134, -0.978, 2.787); moved by (0.045, 0.057, -0.025); force (-0.435, -0.678, -0.321); work (0.025)
H18: at (1.791, -2.223, 2.412); moved by (0.025, -0.069, -0.039); force (0.697, 0.806, 0.004); work (0.019)
H19: at (3.074, -1.939, 1.319); moved by (0.018, -0.015, 0.037); force (1.624, -1.102, -1.821); work (0.011)
H20: at (2.158, 1.627, 0.322); moved by (0.028, 0.026, -0.025); force (0.306, -1.549, 0.360); work (0.020)
H21: at (3.302, 1.134, 1.539); moved by (-0.004, 0.011, -0.031); force (-0.426, -0.493, -0.275); work (-0.002)
H22: at (3.298, 0.256, 0.055); moved by (0.038, -0.027, 0.037); force (0.310, -0.417, -0.766); work (0.003)
H23: at (-0.072, 1.248, -0.152); moved by (-0.022, 0.009, 0.019); force (0.275, -1.863, -0.260); work (0.014)
H24: at (-0.818, -1.256, -1.724); moved by (0.041, 0.001, -0.016); force (-0.292, 1.429, 0.272); work (0.007)
H25: at (-1.523, 0.577, -3.263); moved by (0.005, -0.002, 0.033); force (0.875, -0.042, -2.316); work (0.036)
H26: at (-2.431, 2.418, -1.559); moved by (0.004, 0.060, 0.020); force (1.386, -0.726, -0.517); work (0.024)
H27: at (-2.889, -1.621, -2.702); moved by (0.055, -0.056, -0.004); force (-2.504, 2.098, 0.901); work (0.129)
H28: at (-4.636, -1.187, -2.250); moved by (-0.081, -0.028, -0.028); force (1.752, 0.717, -0.158); work (0.079)

Sum of the work: 1.560 eV. Energy above the relaxed shape: 1.571 eV